Proton affinities (calculated, gas phase, 298.15 K, ±0.5 kcal/mol)

**N#Cc1ccc(F)cc1**

| ion formed | atom | proton affinity (kcal/mol) |
| --- | --- | --- |
| [NH+]#Cc1ccc(F)cc1 | N | 192.1 |

**C=COC(=O)CC**

| ion formed | atom | proton affinity (kcal/mol) |
| --- | --- | --- |
| C=COC(=[OH+])CC | O | 195.7 |

**COC(=S)CCF**

| ion formed | atom | proton affinity (kcal/mol) |
| --- | --- | --- |
| COC(=[SH+])CCF | S | 202.6 |
| C[OH+]C(=S)CCF | O | 182.0 |

**N#Cc1conn1**

| ion formed | atom | proton affinity (kcal/mol) |
| --- | --- | --- |
| N#Cc1con[nH+]1 | N | 174.5 |
| N#Cc1co[nH+]n1 | N | 168.4 |

**O=[N+]([O-])CSC[N+](=O)[O-]**

| ion formed | atom | proton affinity (kcal/mol) |
| --- | --- | --- |
| O=[N+]([O-])C[SH+]C[N+](=O)[O-] | S | 168.7 |

**CSc1cc(F)ccn1**

| ion formed | atom | proton affinity (kcal/mol) |
| --- | --- | --- |
| CSc1cc(F)cc[nH+]1 | N | 220.6 |
| C[SH+]c1cc(F)ccn1 | S | 195.0 |

**C1SCC2CCC2CS1**

| ion formed | atom | proton affinity (kcal/mol) |
| --- | --- | --- |
| C1SCC2CCC2C[SH+]1 | S | 204.6 |

**Clc1noc(Br)n1**

| ion formed | atom | proton affinity (kcal/mol) |
| --- | --- | --- |
| Clc1noc(Br)[nH+]1 | N | 190.5 |
| Clc1nc(Br)o[nH+]1 | N | 186.8 |

**CC(=O)OCOC=CN**

| ion formed | atom | proton affinity (kcal/mol) |
| --- | --- | --- |
| CC(=O)OCOC=C[NH3+] | N | 219.7 |
| CC(=O)OC[OH+]C=CN | O | 195.7 |

**N#CCF**

| ion formed | atom | proton affinity (kcal/mol) |
| --- | --- | --- |
| [NH+]#CCF | N | 175.2 |

**C#CC1COC(C=O)C1**

| ion formed | atom | proton affinity (kcal/mol) |
| --- | --- | --- |
| C#CC1C[OH+]C(C=O)C1 | O | 198.8 |
| C#CC1COC(C=[OH+])C1 | O | 195.6 |